Calculated bond strengths of O=C(O)c1cccnc1OO (isolated molecules, 298.15 K, machine-learned potential, ±0.5 kcal/mol)

bond: radicals formed, bond dissociation enthalpy (kcal/mol)
C-H: O=C(O)c1c[c]cnc1OO + hydrogen atom ([H]), 115.7
C-H: O=C(O)c1[c]ccnc1OO + hydrogen atom ([H]), 115.2
C-H: O=C(O)c1cc[c]nc1OO + hydrogen atom ([H]), 109.7
O-H: [O]C(=O)c1cccnc1OO + hydrogen atom ([H]), 109.6
C-O: O=[C]c1cccnc1OO + hydroxyl radical ([OH]), 108.7
C-C: O=[C]O + OOc1[c]cccn1, 105.2
O-H: [O]Oc1ncccc1C(=O)O + hydrogen atom ([H]), 95.0
C-O: O=C(O)c1[c]nccc1 + [O]O, 83.8
O-O: [O]c1ncccc1C(=O)O + hydroxyl radical ([OH]), 27.5